## Calculated molecules in contact (gas phase, best geometry found, against the relaxed molecules far apart, ±0.4 kJ/mol)

pair: binding energy (kJ/mol) | closest contact
C#C[C@@H](O)Cl with F: 27.6 | H···F 2.02 Å
NCC(N)=O with CS: 25.8 | O···H 2.34 Å
NC=O with CS(C)=O: 54.8 | H···O 1.83 Å